Calculated bonds broken and formed (isolated molecules, 298.15 K, bond dissociation enthalpies in kJ/mol, from a machine-learned potential, ±2 kJ/mol)

ClCCCCC1CO1 + bromine, BrBr -> ClCBr + BrCCCC1CO1: ΔH -7 kJ/mol
  broken: C-C in ClCCCCC1CO1 371, Br-Br in bromine, BrBr 192
  formed: C-Br in ClCBr 270, C-Br in BrCCCC1CO1 300

ClCCCCCl + hydrogen, [H][H] -> 2 chloroethane, CCCl: ΔH -41 kJ/mol
  broken: C-C in ClCCCCCl 374, H-H in hydrogen, [H][H] 435
  formed: C-H in chloroethane, CCCl 425, C-H in chloroethane, CCCl 425

Clc1ccc(CCCc2cccs2)cc1 + water, O -> OCCCc1ccc(Cl)cc1 + thiophene, c1ccsc1: ΔH 63 kJ/mol
  broken: C-C in Clc1ccc(CCCc2cccs2)cc1 457, O-H in water, O 496
  formed: C-O in OCCCc1ccc(Cl)cc1 397, C-H in thiophene, c1ccsc1 493

FC(F)(F)OCCCC1CO1 + water, O -> OC(F)(F)F + OCCCC1CO1: ΔH 10 kJ/mol
  broken: C-O in FC(F)(F)OCCCC1CO1 441, O-H in water, O 496
  formed: C-O in OC(F)(F)F 480, O-H in OCCCC1CO1 447